Computed geometry and vibrations of CN(CC#N)c1cnc(/N=C\CN(C)c2ccccc2)nc1, C16H18N6 (gas phase, Å, at the energy minimum)

Vibrational wavenumbers, cm⁻¹: 21, 28, 39, 47, 70, 82, 98, 122, 138, 155, 176, 189, 216, 221, 262, 277, 292, 304, 324, 373, 384, 387, 420, 424, 444, 462, 492, 521, 530, 550, 575, 623, 624, 667, 699, 705, 719, 764, 784, 830, 843, 846, 875, 888, 889, 915, 947, 952, 976, 976, 990, 993, 1009, 1016, 1052, 1055, 1064, 1113, 1144, 1146, 1151, 1157, 1175, 1195, 1216, 1237, 1243, 1275, 1279, 1300, 1307, 1339, 1372, 1374, 1380, 1390, 1409, 1421, 1428, 1462, 1465, 1472, 1478, 1485, 1491, 1497, 1499, 1520, 1522, 1547, 1588, 1622, 1640, 1652, 1734, 2281, 2981, 2990, 2997, 3056, 3094, 3099, 3107, 3108, 3108, 3137, 3146, 3159, 3179, 3185, 3186, 3205, 3215, 3221
Zero-point energy: 203.7 kcal/mol
Entropy at 298.15 K (vibrations below 60 cm^-1 counted as 60): 608.7 J/(mol K)
Rotational constants (GHz): 0.408, 0.270, 0.209

40
CN(CC#N)c1cnc(/N=C\CN(C)c2ccccc2)nc1
C 1.527 1.387 -2.666
N 1.746 -1.062 -0.547
H 2.287 1.840 -2.031
C 1.161 -1.342 -1.706
H -1.689 -1.008 3.398
H 2.743 0.248 -4.112
N 1.911 -1.086 -2.866
H 1.856 2.515 2.145
C -1.168 2.053 -0.194
C -0.811 -1.088 2.757
C -0.743 -2.111 -0.782
H -1.898 -3.764 1.056
H -2.358 2.742 1.438
H -0.720 -3.827 2.380
C 2.097 0.108 -3.246
C -1.546 -3.252 1.947
N -0.029 -1.926 -1.883
N -1.151 -1.890 1.605
H -1.628 0.455 -2.293
H -0.427 3.055 2.969
C 1.000 2.394 1.495
H -1.292 1.994 -3.124
H 2.198 1.648 -0.095
C -1.355 2.512 1.105
H -0.558 0.471 -3.676
C 0.288 -1.641 3.584
N 1.141 -2.118 4.203
C -0.278 2.690 1.964
H -2.030 1.940 -0.833
N 0.291 1.214 -1.945
H -2.364 -3.213 2.666
C -0.863 1.038 -2.800
C -0.284 -1.772 0.493
H 1.496 -1.045 1.489
H -0.538 -0.083 2.436
C 0.116 1.743 -0.671
C 1.018 -1.288 0.549
C 1.200 1.925 0.205
H 1.381 2.081 -3.504
H -1.732 -2.538 -0.909